Calculated geometry (isolated molecules, Å, at the energy minimum)

CCc1cnoc1CSc1nnc2cc(O)c(C(C)(C)N)cc2n1, C16H19N5O2S:

43
CCc1cnoc1CSc1nnc2cc(O)c(C(C)(C)N)cc2n1
C 3.637 -0.540 -2.367
C 4.280 0.684 -1.718
C 3.534 1.150 -0.509
C 3.533 0.550 0.781
N 2.762 1.174 1.633
O 2.211 2.229 0.916
C 2.673 2.191 -0.350
C 2.141 3.255 -1.246
S 1.629 2.664 -2.879
C 0.429 1.482 -2.394
N -0.000 0.715 -3.444
N -0.853 -0.233 -3.207
C -1.264 -0.443 -1.922
C -2.137 -1.511 -1.645
C -2.539 -1.741 -0.352
O -3.370 -2.777 -0.118
C -2.094 -0.890 0.724
C -2.638 -1.104 2.132
C -4.102 -0.656 2.165
C -1.851 -0.340 3.192
N -2.617 -2.558 2.408
C -1.234 0.142 0.442
C -0.803 0.382 -0.880
N 0.060 1.390 -1.144
H 4.237 -0.896 -3.203
H 3.539 -1.354 -1.648
H 2.643 -0.300 -2.743
H 4.340 1.493 -2.446
H 5.305 0.446 -1.426
H 4.079 -0.318 1.114
H 2.901 4.006 -1.464
H 1.303 3.740 -0.752
H -2.472 -2.154 -2.444
H -3.297 -2.981 0.842
H -4.691 -1.177 1.413
H -4.529 -0.858 3.149
H -4.165 0.414 1.978
H -2.256 -0.584 4.174
H -1.932 0.738 3.059
H -0.796 -0.610 3.175
H -1.660 -2.878 2.507
H -3.082 -2.741 3.288
H -0.852 0.798 1.210

Rotational constants (GHz): 0.367, 0.149, 0.127

CCc1cnon1, C4H6N2O:

13
CCc1cnon1
C -0.747 1.235 0.993
C -0.559 0.784 -0.453
C 0.413 -0.340 -0.560
C 0.313 -1.671 -0.064
N 1.399 -2.324 -0.357
O 2.191 -1.435 -1.027
N 1.572 -0.217 -1.144
H -1.084 0.411 1.621
H 0.189 1.608 1.403
H -1.489 2.029 1.053
H -1.514 0.464 -0.870
H -0.195 1.606 -1.066
H -0.488 -2.148 0.472

Rotational constants (GHz): 7.099, 1.921, 1.662

CCc1coc(/C=C/n2cncn2)c1NC(=O)c1cnccn1, C15H14N6O2:

37
CCc1coc(/C=C/n2cncn2)c1NC(=O)c1cnccn1
C -3.175 -2.155 -1.275
C -2.482 -1.385 -2.397
C -1.015 -1.225 -2.164
C -0.016 -1.717 -2.938
O 1.215 -1.441 -2.420
C 1.008 -0.735 -1.278
C 2.137 -0.296 -0.509
C 3.401 -0.601 -0.825
N 4.496 -0.156 -0.076
C 5.805 -0.399 -0.300
N 6.550 0.181 0.617
C 5.618 0.786 1.404
N 4.364 0.613 1.031
C -0.336 -0.581 -1.073
N -0.890 0.041 0.054
C -1.867 0.980 0.010
O -2.416 1.377 -1.001
C -2.238 1.511 1.366
C -3.225 2.487 1.476
N -3.580 2.994 2.656
C -2.934 2.513 3.718
C -1.947 1.538 3.610
N -1.593 1.032 2.431
H -2.738 -3.146 -1.158
H -3.080 -1.633 -0.323
H -4.236 -2.271 -1.488
H -2.621 -1.911 -3.342
H -2.936 -0.400 -2.497
H -0.022 -2.271 -3.860
H 1.943 0.319 0.358
H 3.667 -1.206 -1.678
H 6.151 -0.992 -1.129
H 5.869 1.368 2.272
H -0.509 -0.146 0.970
H -3.724 2.852 0.590
H -3.208 2.913 4.685
H -1.435 1.162 4.485

Rotational constants (GHz): 0.316, 0.147, 0.105

CCc1coc(/C=C\n2cncn2)c1NC(=O)c1cnccn1, C15H14N6O2:

37
CCc1coc(/C=C\n2cncn2)c1NC(=O)c1cnccn1
C -1.729 4.555 -0.004
C -1.250 3.154 0.347
C -1.412 2.181 -0.774
C -2.042 2.358 -1.963
O -1.967 1.246 -2.742
C -1.252 0.316 -2.044
C -1.195 -0.992 -2.651
C -0.301 -1.987 -2.568
N 0.971 -1.981 -1.969
C 1.695 -3.063 -1.613
N 2.888 -2.710 -1.183
C 2.848 -1.358 -1.305
N 1.718 -0.864 -1.778
C -0.902 0.843 -0.831
N -0.170 0.177 0.153
C -0.595 -0.023 1.423
O -1.614 0.431 1.912
C 0.327 -0.913 2.211
C 0.085 -1.147 3.562
N 0.865 -1.953 4.284
C 1.881 -2.523 3.634
C 2.123 -2.294 2.283
N 1.346 -1.484 1.567
H -2.791 4.553 -0.251
H -1.586 5.231 0.837
H -1.184 4.957 -0.858
H -1.788 2.773 1.216
H -0.196 3.179 0.634
H -2.562 3.194 -2.394
H -2.057 -1.219 -3.267
H -0.523 -2.935 -3.035
H 1.309 -4.066 -1.686
H 3.669 -0.715 -1.037
H 0.681 -0.293 -0.128
H -0.754 -0.673 4.051
H 2.520 -3.183 4.205
H 2.945 -2.769 1.763

Rotational constants (GHz): 0.343, 0.229, 0.155